Computed geometry (gas phase, Å, at the energy minimum)

26
C10H13BrFN
H -3.153 -2.753 0.163
H 1.889 2.998 2.051
H -1.045 -0.546 0.182
C -0.708 -1.517 -0.179
N -2.629 -2.652 1.023
C -0.339 2.967 -0.504
C 0.350 3.382 0.620
Br -1.587 -1.687 -1.930
H -0.671 -2.518 1.681
C 0.797 -1.540 -0.352
C 1.032 0.964 -0.554
H 2.504 0.829 1.004
H -2.920 -1.778 1.441
F 0.021 4.554 1.190
H 2.457 -0.488 -1.200
H -0.920 -3.591 0.314
H 1.225 -1.520 0.656
C 1.371 2.633 1.177
C 1.373 -0.372 -1.156
H -0.522 1.409 -1.962
H 1.002 -0.420 -2.179
C 1.703 1.423 0.581
H 1.093 -2.486 -0.809
H -1.127 3.584 -0.908
C -1.209 -2.627 0.735
C 0.011 1.752 -1.085
SMILES: NC[C@H](Br)CCc1ccc(F)cc1

23
C9H10BNO2
C 1.214 0.478 0.791
C 0.211 0.383 1.682
C -1.456 -1.822 -2.536
H 3.245 0.356 -0.896
H -0.741 -0.014 1.340
H 0.592 -2.194 -2.000
H 2.172 0.859 1.133
C -0.242 -1.508 -1.937
C 2.302 0.072 -1.343
O 1.599 1.308 3.567
N -2.533 -1.035 -2.491
H -1.199 1.468 -0.675
O -0.601 0.724 4.098
C -2.404 0.116 -1.826
H -1.417 0.369 3.749
C -1.237 0.519 -1.190
B 0.396 0.813 3.165
C 1.171 0.085 -0.618
H -3.281 0.751 -1.804
H -1.570 -2.753 -3.076
H 2.301 -0.209 -2.386
H 1.593 1.543 4.496
C -0.115 -0.307 -1.243
SMILES: C=C(/C=C/B(O)O)c1ccncc1

24
C8H14O2
O -0.973 -0.325 1.216
H -0.011 -2.913 1.280
H 0.889 -0.957 0.467
H 2.298 0.275 -1.179
C -1.375 -2.299 -0.264
H -1.295 2.102 0.340
H -1.038 -4.209 0.601
C 0.569 1.117 -0.165
C -1.000 -3.167 0.902
H 0.769 1.824 1.875
H -1.118 1.747 -1.387
H 0.887 0.496 -2.221
C 1.390 1.693 0.989
H -0.201 3.061 -0.661
C -1.218 -0.819 -0.106
H 1.849 1.892 -1.722
H -1.700 -2.985 1.717
H 1.803 2.663 0.711
C 0.085 -0.250 0.267
H 2.220 1.033 1.246
H -1.896 -0.229 -0.710
C 1.453 0.930 -1.396
C -0.587 2.057 -0.487
O -1.801 -2.738 -1.310
SMILES: CC(=O)[C@H]1O[C@@H]1C(C)(C)C

17
C6H8O2S
O -1.968 -0.708 -2.630
H -2.049 0.861 -1.343
S -0.188 1.340 -2.695
C 1.479 0.830 3.554
C 1.262 0.229 2.532
H 1.877 -0.520 0.675
C -0.138 0.213 0.501
H 0.692 -1.505 1.496
H 1.680 1.352 4.455
C -1.321 0.199 -1.811
H 0.125 1.242 0.260
O -0.128 -1.658 -0.995
H -1.052 0.258 1.100
C 0.975 -0.475 1.285
H -1.451 -1.524 -2.578
C -0.481 -0.521 -0.764
H 0.687 0.388 -3.043
SMILES: C#CCCC(=O)[C@H](O)S

46
C12H23BN2O7S
C -1.833 0.367 1.702
H -2.662 -0.264 -1.171
C 1.823 -1.541 1.709
N -3.191 2.300 0.777
O 2.969 -2.220 -5.105
H 3.277 -0.160 2.451
H 3.394 -3.203 -1.921
C 2.312 -3.204 -2.069
O 2.022 -1.033 0.355
H 3.572 -2.523 1.927
H -1.827 0.918 2.641
H 2.358 -3.455 1.348
H -1.545 3.214 1.817
H 0.764 -1.772 1.809
S -0.479 -1.630 -0.522
H -1.304 2.892 0.102
H -3.262 4.655 -0.287
H 2.088 -0.695 3.648
O 1.780 -1.005 -1.819
H -3.789 0.338 0.766
O -1.980 5.593 0.956
O 3.585 -0.367 -3.780
C -2.049 3.193 0.843
H 3.620 -1.852 -5.708
H 1.624 0.475 2.391
C -2.155 0.547 -0.655
C -2.469 4.599 0.480
C -2.850 0.881 0.676
N 2.581 -2.716 1.999
H 0.054 0.667 -0.839
H 1.994 -4.151 -2.495
H -4.984 1.935 1.782
H 0.834 -2.177 -3.242
H -2.165 1.413 -1.312
C 1.842 -1.993 -2.859
C -0.717 0.157 -0.266
O -0.565 0.547 1.085
O 1.658 -3.026 -0.809
H -4.405 3.598 1.876
C 2.225 -0.402 2.610
H 3.387 0.027 -2.925
H -2.001 -0.695 1.911
H -3.640 2.354 2.868
B 2.844 -1.485 -3.973
C 1.360 -1.655 -0.660
C -4.094 2.554 1.888
SMILES: C[C@H](N)O[C@]1(S[C@H]2C[C@H](N(C)CC=O)CO2)OC[C@H](B(O)O)O1

46
C12H23BN2O7S
H -3.226 -1.137 2.105
H -0.520 -3.577 -2.243
C 1.829 -3.318 -3.556
O -2.056 0.899 0.874
O 3.573 -2.406 -4.933
H 0.549 -4.953 -1.933
N -4.188 1.265 1.621
C 1.576 -1.748 -1.752
H -1.798 -0.634 3.029
B 0.689 4.649 1.747
C -0.846 1.512 0.937
H 1.649 2.094 1.687
H -0.008 4.577 -0.034
O -0.947 2.919 1.099
H -4.849 1.149 2.376
C 1.503 -1.572 -0.237
H 1.918 6.035 2.309
O 0.587 5.129 0.485
C 0.394 -3.896 -1.723
C 0.364 -0.916 -2.248
O 1.477 5.262 2.668
H 2.504 -1.320 -2.131
H -1.439 -0.621 -0.978
N 1.580 -3.161 -2.137
C 3.248 -2.932 -3.898
O -0.100 1.051 2.023
H 1.141 -2.761 -4.207
H 1.824 -2.457 0.306
H 2.098 -0.711 0.079
C 0.792 2.101 2.366
C -2.821 -0.377 2.770
H 3.992 -3.190 -3.123
H -4.244 2.219 1.292
H -0.297 -1.516 -2.871
H -2.420 1.737 2.709
H 1.123 1.953 3.389
H 1.728 -4.378 -3.805
S -0.011 1.269 -0.671
O 0.132 -1.342 0.056
H 0.229 -3.773 -0.656
C -0.361 -0.504 -0.957
C -2.853 0.961 2.072
C -0.082 3.335 2.177
H -3.421 -0.345 3.680
H 0.677 -0.055 -2.835
H -0.690 3.485 3.073
SMILES: C[C@H](N)O[C@]1(S[C@H]2C[C@H](N(C)CC=O)CO2)OC[C@@H](B(O)O)O1